# Computed enthalpies of isomers of C16H25NO3 (gas phase, 298.15 K, machine-learned potential, ±0.013 eV)

isomer: ΔH relative to the lowest isomer listed (eV)
O=C(O)[C@@H]1CC[C@@H](/C=N/[C@H]2CC[C@H]3OCCC[C@@H]3C2)C1: 0.307
O=C(O)[C@@H]1CC[C@@H](/C=N/[C@H]2CC[C@@H]3OCCC[C@H]3C2)C1: 0.000
O=C(O)[C@@H]1CC[C@@H](/C=N/[C@@H]2CC[C@@H]3OCCC[C@H]3C2)C1: 0.266
O=C(O)[C@@H]1CC[C@@H](/C=N\[C@H]2CC[C@H]3OCCC[C@@H]3C2)C1: 0.210